**Reaction enthalpies from bond strengths, computed (isolated molecules, 298.15 K, bond dissociation enthalpies in kJ/mol, machine-learned potential, ±3 kJ/mol)**

NC(=O)c1cccc2ccc(F)cc12 + Cl (hydrogen chloride) → NC(=O)c1ccc(Cl)c2ccc(F)cc12 + [H][H] (hydrogen)
Broken: C-H in NC(=O)c1cccc2ccc(F)cc12 473.5, Cl-H in Cl (hydrogen chloride) 431.1
Formed: C-Cl in NC(=O)c1ccc(Cl)c2ccc(F)cc12 405.0, H-H in [H][H] (hydrogen) 435.4
ΔH = 904.6 - 840.4 = 64.2 kJ/mol

NC(=O)c1cccc2ccc(S)cc12 + CCl (chloromethane) → Cc1cccc2ccc(S)cc12 + NC(=O)Cl
Broken: C-C in NC(=O)c1cccc2ccc(S)cc12 416.9, C-Cl in CCl (chloromethane) 349.7
Formed: C-C in Cc1cccc2ccc(S)cc12 434.1, C-Cl in NC(=O)Cl 353.2
ΔH = 766.6 - 787.3 = -20.7 kJ/mol